Heats of reaction, calculated (gas phase, 298.15 K, ±0.7 kcal/mol)

reaction	type	heat of reaction (kcal/mol)	Gibbs energy of reaction (kcal/mol)
COCC(C)CC(F)(F)F + ClCl ⇌ CC(COCCl)CC(F)(F)F + Cl	chlorination of a saturated carbon	-32.4	-31.5
COCC(C)CC(F)(F)F + C ⇌ CCCC(F)(F)F + CCOC	exchange of groups with methane	3.3	0.5
CNC(=O)NCS(C)(=O)=O + ClCl ⇌ CS(=O)(=O)CNC(=O)NCCl + Cl	chlorination of a saturated carbon	-30.2	-28.9
CNC(=O)NCS(C)(=O)=O + ClCl ⇌ CNC(=O)NCS(=O)(=O)CCl + Cl	chlorination of a saturated carbon	-22.4	-21.5
CC(CCC(=O)O)C1CC1 + CN ⇌ CNC(=O)CCC(C)C1CC1 + O	condensation of the acid with methylamine	-6.3	-5.7
CC(CCC(=O)O)C1CC1 + CO ⇌ COC(=O)CCC(C)C1CC1 + O	esterification with methanol	-4.9	-3.5
FC(F)(F)C1COC(c2ccccc2)C1 + ClCl ⇌ FC(F)(F)C1CC(c2ccccc2)OC1Cl + Cl	chlorination of a saturated carbon	-32.4	-31.5
FC(F)(F)C1COC(c2ccccc2)C1 + C ⇌ CC1COC(c2ccccc2)C1 + FC(F)F	exchange of groups with methane	9.0	7.0
Fc1cc2ccccc2o1 + ClCl ⇌ Fc1cc2cccc(Cl)c2o1 + Cl	chlorination of the aromatic ring	-27.2	-26.7
Fc1cc2ccccc2o1 + O[N+](=O)[O-] ⇌ O=[N+]([O-])c1cccc2cc(F)oc12 + O	nitration of the aromatic ring with nitric acid	-25.0	-23.7
COC(=O)c1ccc2cccc(C3CC3)c2c1 + ClCl ⇌ O=C(OCCl)c1ccc2cccc(C3CC3)c2c1 + Cl	chlorination of a saturated carbon	-28.3	-27.3
COC(=O)c1ccc2cccc(C3CC3)c2c1 + ClCl ⇌ COC(=O)c1ccc2cccc(C3CC3)c2c1Cl + Cl	chlorination of the aromatic ring	-16.7	-15.9